Calculated reaction energies (gas phase, 298.15 K, ±3 kJ/mol)

reaction: type | ΔH (kJ/mol)
NN=CC1CO1 + methane (C) ⇌ C=NN + methyloxirane (CC1CO1): exchange of groups with methane | 26
C=CCC=CN(C)CC=C + hydrogen chloride (Cl) ⇌ C=CCN(C)C=CCC(C)Cl: addition of hydrogen chloride to the C=C bond | -77
Nc1ccc(C(=O)C=O)cc1 + hydrogen cyanide (C#N) ⇌ N#CC(O)(C=O)c1ccc(N)cc1: addition of hydrogen cyanide to the carbonyl group | -44
C=C(C)C1CCC(C2CC2)CC1 + hydrogen ([H][H]) ⇌ CC(C)C1CCC(C2CC2)CC1: hydrogenation of the C=C bond | -115
N#CC1CCCCCCN1 + water (O) ⇌ NC(=O)C1CCCCCCN1: addition of water to the C≡N bond | -81
C#CCCSCC#C + hydrogen ([H][H]) ⇌ C#CCCSCC=C: hydrogenation of the C#C bond to C=C | -174
COCN=CCl + hydrogen ([H][H]) ⇌ COCNCCl: hydrogenation of the C=N bond | -101
CSC#CCc1ccc(C#N)cc1 + hydrogen peroxide (OO) ⇌ CS(=O)C#CCc1ccc(C#N)cc1 + water (O): oxidation of the sulfur atom with hydrogen peroxide | -191